**Vibrations of COC(=O)[C@H](F)c1snnc1Br, C5H4BrFN2O2S, computed (gas phase, harmonic)**

Vibrational wavenumbers, cm⁻¹: 22, 30, 67, 113, 136, 145, 173, 207, 220, 324, 334, 340, 393, 473, 556, 613, 632, 673, 738, 803, 822, 932, 948, 1016, 1134, 1175, 1186, 1217, 1247, 1260, 1287, 1332, 1376, 1480, 1498, 1507, 1521, 1832, 3072, 3091, 3158, 3192
Zero-point energy: 253 kJ/mol
Entropy at 298.15 K (vibrations below 60 cm^-1 counted as 60): 466.9 J/(mol K)
Rotational constants (GHz): 0.709, 0.508, 0.367